# Calculated proton affinities of COCCc1cccc(C)c1 (isolated molecules, 298.15 K, ±2 kJ/mol)

| ion formed | atom | proton affinity (kJ/mol) |
| --- | --- | --- |
| C[OH+]CCc1cccc(C)c1 | O | 851 |